Heats of reaction (calculated, gas phase, 298.15 K, machine-learned potential, ±3 kJ/mol)

{"reaction": "CC(C)(C)CC(=O)OCN + C = CC(=O)OCN + CC(C)(C)C", "reaction_enthalpy_kj_per_mol": 6.2}
{"reaction": "CC(C)(C)CC(=O)OC[N+](=O)[O-] + ClCl = CC(C)(CCl)CC(=O)OC[N+](=O)[O-] + Cl", "reaction_enthalpy_kj_per_mol": -122.3}
{"reaction": "CC(C)(C)COC(=O)CBr + N = CC(C)(C)COC(=O)CN + Br", "reaction_enthalpy_kj_per_mol": 3.8}
{"reaction": "CC(C)(C)COC(=O)CC(=O)O + ClCl = CC(C)(CCl)COC(=O)CC(=O)O + Cl", "reaction_enthalpy_kj_per_mol": -118.1}
{"reaction": "CC(C)(C)COC(=O)CC(C)(C)C + ClCl = CC(C)(C)COC(=O)C(Cl)C(C)(C)C + Cl", "reaction_enthalpy_kj_per_mol": -110.8}
{"reaction": "CC(C)(C)COC(=O)CC(F)F + C = CC + CC(C)COC(=O)CC(F)F", "reaction_enthalpy_kj_per_mol": 22.2}
{"reaction": "CC(C)(C)COC(=O)CC=O + NO = CC(C)(C)COC(=O)CC=NO + O", "reaction_enthalpy_kj_per_mol": -61.3}
{"reaction": "CC(C)(C)COC(=O)CCN + C = CC(C)C + CCOC(=O)CCN", "reaction_enthalpy_kj_per_mol": 22.0}
{"reaction": "CC(C)(C)COC(=O)CCO = CC(C)(C)COC(=O)CC=O + [H][H]", "reaction_enthalpy_kj_per_mol": 89.2}
{"reaction": "CC(C)(C)COC(=O)CCl + O = CC(C)(C)COC(=O)CO + Cl", "reaction_enthalpy_kj_per_mol": 3.4}
{"reaction": "CC(C)(C)COC(=O)CF + ClCl = CC(C)(C)C(Cl)OC(=O)CF + Cl", "reaction_enthalpy_kj_per_mol": -124.8}
{"reaction": "CC(C)(C)COC(=O)CS + ClCl = CC(C)(C)C(Cl)OC(=O)CS + Cl", "reaction_enthalpy_kj_per_mol": -126.7}